# Calculated bond strengths (gas phase, 298.15 K, ±2 kJ/mol)

## COC(=O)c1cccc(NCC(C)=O)c1

| bond | radicals formed | bond dissociation enthalpy (kJ/mol) |
| --- | --- | --- |
| C-H | COC(=O)c1[c]ccc(NCC(C)=O)c1 + [H] | 480 |
| C-H | COC(=O)c1[c]c(NCC(C)=O)ccc1 + [H] | 477 |
| C-H | COC(=O)c1cc[c]c(NCC(C)=O)c1 + [H] | 474 |
| C-H | COC(=O)c1c[c]cc(NCC(C)=O)c1 + [H] | 472 |
| C-C | CO[C]=O + CC(=O)CNc1c[c]ccc1 | 453 |
| C-N | COC(=O)c1c[c]ccc1 + CC(=O)C[NH] | 428 |
| C-O | C[O] + CC(=O)CNc1cccc([C]=O)c1 | 420 |
| C-H | [CH2]OC(=O)c1cccc(NCC(C)=O)c1 + [H] | 414 |
| C-H | [CH2]C(=O)CNc1cccc(C(=O)OC)c1 + [H] | 404 |
| N-H | COC(=O)c1cccc([N]CC(C)=O)c1 + [H] | 385 |
| C-C | COC(=O)c1cccc(NC[C]=O)c1 + [CH3] | 366 |
| C-O | [CH3] + CC(=O)CNc1cccc(C([O])=O)c1 | 365 |
| C-H | COC(=O)c1cccc(N[CH]C(C)=O)c1 + [H] | 321 |
| C-C | [CH2]Nc1cccc(C(=O)OC)c1 + C[C]=O | 319 |
| C-N | COC(=O)c1cccc([NH])c1 + [CH2]C(C)=O | 293 |

## COC1CCC(=O)C(N)C1

| bond | radicals formed | bond dissociation enthalpy (kJ/mol) |
| --- | --- | --- |
| N-H | COC1CCC(=O)C([NH])C1 + [H] | 420 |
| C-H | COC1[CH]CC(=O)C(N)C1 + [H] | 416 |
| C-H | COC1[CH]C(N)C(=O)CC1 + [H] | 416 |
| C-H | CO[C]1CCC(=O)C(N)C1 + [H] | 402 |
| C-H | [CH2]OC1CCC(=O)C(N)C1 + [H] | 401 |
| C-H | COC1C[CH]C(=O)C(N)C1 + [H] | 388 |
| C-O | C[O] + NC1C[CH]CCC1=O | 364 |
| C-O | [CH3] + NC1CC([O])CCC1=O | 354 |
| C-N | COC1C[CH]C(=O)CC1 + [NH2] | 333 |
| C-H | COC1CCC(=O)[C](N)C1 + [H] | 315 |

## Fc1ccc2cccc(Br)c2c1

| bond | radicals formed | bond dissociation enthalpy (kJ/mol) |
| --- | --- | --- |
| C-F | [F] + Brc1cccc2cc[c]cc12 | 529 |
| C-H | Fc1[c]c2c(Br)cccc2cc1 + [H] | 486 |
| C-H | Fc1[c]cc2cccc(Br)c2c1 + [H] | 483 |
| C-H | Fc1ccc2cc[c]c(Br)c2c1 + [H] | 476 |
| C-H | Fc1ccc2[c]ccc(Br)c2c1 + [H] | 476 |
| C-H | Fc1c[c]c2cccc(Br)c2c1 + [H] | 475 |
| C-H | Fc1ccc2c[c]cc(Br)c2c1 + [H] | 474 |
| C-Br | Fc1ccc2ccc[c]c2c1 + [Br] | 344 |